# Geometry and vibrations of NCCC(=O)/C=C(/O)C(F)F, C6H9F2NO2, calculated (gas phase, Å, at the energy minimum)

20
NCCC(=O)/C=C(/O)C(F)F C6H9F2NO2
H -0.7343 -2.6609 2.9750
H -0.5714 2.1436 -0.2411
C 0.5470 -0.0241 -2.7278
H -1.3292 0.5932 1.7304
C 0.0435 -0.8068 2.6171
N -0.7988 -1.9467 2.2629
F 1.8916 0.0752 -2.8293
C 0.1383 0.1277 0.2707
H 1.1146 -1.0271 2.5673
H 0.2593 1.2694 2.0459
O -0.2915 2.2394 -2.7483
H -0.2313 1.9842 -3.6753
H 0.2890 -0.9739 -2.2790
F 0.0585 0.0218 -4.0072
O 0.6812 -0.9092 -0.0785
C 0.0015 1.1725 -1.9844
C -0.1708 1.2282 -0.6548
C -0.2602 0.3675 1.7087
H -0.4505 -2.3543 1.4051
H -0.1864 -0.5196 3.6426

Harmonic vibrations (cm^-1): 32, 48, 54, 128, 164, 178, 229, 277, 283, 313, 329, 377, 442, 477, 527, 564, 642, 695, 701, 853, 870, 887, 904, 914, 980, 1061, 1077, 1093, 1124, 1136, 1199, 1229, 1262, 1328, 1348, 1356, 1389, 1404, 1432, 1446, 1453, 1507, 1654, 1696, 1750, 3009, 3030, 3077, 3088, 3193, 3196, 3510, 3595, 3791
Zero-point energy: 97.6 kcal/mol
Entropy at 298.15 K (vibrations below 60 cm^-1 counted as 60): 447.3 J/(mol K)
Rotational constants (GHz): 2.303, 0.515, 0.466